Computed geometry (isolated molecules, Å, at the energy minimum)

39
C12H22F2N2O
H 2.507 -1.719 -0.224
H 0.698 -3.857 -1.744
H -0.161 -2.184 0.672
H 1.644 -3.677 -0.271
C -2.484 2.035 -0.831
C 0.831 1.157 0.787
H -0.292 3.368 1.277
H -1.257 -0.239 -1.579
H 1.258 -0.773 1.624
C -0.075 -2.342 -0.404
H 2.411 0.970 -1.636
C -0.527 0.868 0.139
O -2.228 -0.725 2.946
H 0.691 1.583 1.777
C 0.608 -1.145 -1.077
H 0.090 -4.492 -0.216
C 0.632 -3.665 -0.673
N -1.168 2.164 -0.213
C 1.944 -0.801 -0.406
H 0.114 0.808 -1.878
C 2.825 0.011 -1.328
C -1.274 3.089 0.908
C -0.301 0.088 -1.167
F 3.096 -0.698 -2.460
H 1.319 1.917 0.171
H -2.448 1.383 -1.698
H -1.959 -0.696 3.867
C 1.717 -0.079 0.920
N -1.222 0.025 2.311
H -2.795 3.020 -1.173
H 2.676 0.210 1.349
H -3.255 1.665 -0.141
C -1.431 0.077 1.057
H -1.764 3.993 0.551
H 0.815 -1.450 -2.107
H -1.097 -2.408 -0.784
F 4.024 0.258 -0.730
H -2.300 -0.427 0.637
H -1.863 2.688 1.745

Structure: CC[C@H]1C[C@](/C=N/O)(N(C)C)CC[C@@H]1C(F)F

48
C15H27FO4S
C 1.195 -1.706 0.950
H -0.550 -1.166 -2.960
H 0.215 0.347 3.577
F 1.631 -1.570 3.243
H 1.317 0.260 -1.904
H 2.086 -0.051 2.030
C -3.735 0.819 -0.606
C -1.036 0.892 0.383
O -0.467 4.180 -1.369
H 1.253 -2.983 -1.294
H -1.274 -0.542 -1.165
H -0.713 3.674 0.634
H 0.692 1.660 1.380
H -0.795 1.953 2.239
C 0.409 -2.301 -1.347
O 2.870 -0.834 -1.241
H 4.424 -1.745 -0.338
H 3.070 -2.505 1.669
H -1.298 1.696 -1.615
H -0.710 5.099 -1.248
C 0.222 -1.922 -2.811
H 0.531 -2.521 1.257
C -0.792 -0.518 -0.186
C 1.268 -0.766 2.152
H 0.278 1.941 -0.918
C -0.254 1.195 1.671
H -0.462 -2.858 -0.991
H 1.149 -1.543 -3.237
H 3.721 -0.414 0.583
H -2.176 3.599 -0.339
C 0.025 -0.010 2.565
C -1.103 3.413 -0.351
H -0.837 -0.673 2.620
S -2.795 0.938 0.890
H -0.071 -2.799 -3.387
C 3.485 -1.283 -0.044
C -0.786 1.966 -0.689
H 2.559 -3.201 0.149
H -3.540 1.679 -1.240
H -3.510 -0.116 -1.111
O -3.062 2.231 1.459
C 2.608 -2.270 0.710
H 1.863 0.673 -0.275
C 1.660 -0.159 -0.960
O -3.085 -0.234 1.669
C 0.624 -1.117 -0.367
H -1.335 -1.232 0.437
H -4.771 0.824 -0.273

Structure: CC[C@]12COCC[C@H]1[C@H](F)CC[C@](CCO)(S(C)(=O)=O)C2